Calculated vibrations (gas phase, harmonic)

NC(=O)[C@H]1NCO[C@@H]1Oc1ccc2ccccc2n1, C13H13N3O3:

Frequencies (harmonic, cm-1): 36, 41, 74, 86, 114, 137, 177, 181, 223, 261, 310, 325, 380, 394, 404, 422, 458, 483, 527, 543, 555, 560, 616, 633, 660, 691, 722, 729, 767, 771, 788, 793, 806, 840, 880, 884, 928, 942, 961, 968, 988, 996, 1000, 1001, 1011, 1047, 1051, 1133, 1146, 1157, 1160, 1162, 1171, 1218, 1234, 1249, 1274, 1283, 1297, 1308, 1336, 1342, 1378, 1386, 1395, 1413, 1437, 1464, 1497, 1514, 1539, 1553, 1618, 1647, 1653, 1670, 1771, 3059, 3074, 3126, 3155, 3179, 3186, 3188, 3201, 3211, 3224, 3471, 3477, 3687
Zero-point energy: 669 kJ/mol
Entropy at 298.15 K (vibrations below 60 cm^-1 counted as 60): 513.5 J/(mol K)
Rotational constants (GHz): 0.794, 0.237, 0.190

Cc1ccc(/C(O)=C\C(=O)CC(F)(F)F)cc1, C12H11F3O2:

Frequencies (harmonic, cm-1): 14, 14, 24, 38, 68, 74, 113, 147, 182, 196, 234, 268, 317, 339, 345, 406, 409, 435, 466, 498, 523, 542, 564, 586, 634, 665, 674, 706, 736, 766, 824, 841, 852, 855, 874, 935, 968, 970, 991, 1010, 1040, 1059, 1065, 1133, 1134, 1178, 1196, 1205, 1243, 1252, 1286, 1299, 1312, 1335, 1342, 1368, 1419, 1436, 1446, 1472, 1494, 1501, 1554, 1614, 1660, 1672, 1744, 3042, 3084, 3108, 3130, 3157, 3171, 3179, 3188, 3197, 3206, 3805
Zero-point energy: 549 kJ/mol
Entropy at 298.15 K (vibrations below 60 cm^-1 counted as 60): 542.6 J/(mol K)
Rotational constants (GHz): 0.999, 0.218, 0.196

OB(OC(F)(F)F)c1nonc1OC(F)(F)F, C4HBF6N2O4:

Frequencies (harmonic, cm-1): 14, 23, 39, 55, 71, 82, 139, 172, 178, 189, 315, 325, 371, 402, 440, 456, 484, 550, 557, 574, 610, 626, 628, 655, 663, 711, 738, 756, 810, 870, 916, 934, 938, 1031, 1051, 1155, 1209, 1232, 1258, 1264, 1310, 1336, 1367, 1425, 1458, 1542, 1620, 3863
Zero-point energy: 224 kJ/mol
Entropy at 298.15 K (vibrations below 60 cm^-1 counted as 60): 519.5 J/(mol K)
Rotational constants (GHz): 1.002, 0.210, 0.185